Conformers (computed, gas phase, atoms numbered as in the SMILES, hydrogens last, machine-learned potential, ±0.1 kcal/mol)

C[S@@](=O)C(=O)/C=C\[C@@H](O)C(F)(F)F

| conformer | shape | energy above the lowest (kcal/mol) |
| --- | --- | --- |
| 1 | C1-S2-C4-O5 43°; S2-C4-C6-C7 81°; C6-C7-C8-O9 -8°; C7-C8-O9-H20 -71°; C7-C8-C10-F11 175°; hydrogen bond O9-H···O3 1.70 Å | 0.00 |
| 2 | C1-S2-C4-O5 50°; S2-C4-C6-C7 -43°; C6-C7-C8-O9 110°; C7-C8-O9-H20 -74°; C7-C8-C10-F11 -60°; hydrogen bond O9-H···O3 1.86 Å | 1.60 |
| 3 | C1-S2-C4-O5 65°; S2-C4-C6-C7 170°; C6-C7-C8-O9 70°; C7-C8-O9-H20 -78°; C7-C8-C10-F11 177°; hydrogen bond O9-H···O5 2.02 Å | 2.40 |

C[S@@](=O)C(=O)/C=C\[C@H](O)C(F)(F)F

| conformer | shape | energy above the lowest (kcal/mol) |
| --- | --- | --- |
| 1 | C1-S2-C4-O5 57°; S2-C4-C6-C7 62°; C6-C7-C8-O9 -114°; C7-C8-O9-H20 76°; C7-C8-C10-F11 60°; hydrogen bond O9-H···O3 1.89 Å | 0.00 |
| 2 | C1-S2-C4-O5 63°; S2-C4-C6-C7 -167°; C6-C7-C8-O9 -70°; C7-C8-O9-H20 78°; C7-C8-C10-F11 -176°; hydrogen bond O9-H···O5 2.00 Å | 0.25 |
| 3 | C1-S2-C4-O5 63°; S2-C4-C6-C7 178°; C6-C7-C8-O9 -147°; C7-C8-O9-H20 175°; C7-C8-C10-F11 -66° | 0.91 |

C[S@@](=O)C(=O)/C=C/[C@@H](O)C1CC1

| conformer | shape | energy above the lowest (kcal/mol) |
| --- | --- | --- |
| 1 | C1-S2-C4-O5 61°; S2-C4-C6-C7 -1°; C6-C7-C8-O9 -5°; C7-C8-O9-H19 167°; C7-C8-C10-C11 156° | 0.00 |
| 2 | C1-S2-C4-O5 63°; S2-C4-C6-C7 -180°; C6-C7-C8-O9 -5°; C7-C8-O9-H19 168°; C7-C8-C10-C11 86° | 0.15 |
| 3 | C1-S2-C4-O5 66°; S2-C4-C6-C7 -180°; C6-C7-C8-O9 132°; C7-C8-O9-H19 164°; C7-C8-C10-C11 90° | 0.76 |
| 4 | C1-S2-C4-O5 58°; S2-C4-C6-C7 178°; C6-C7-C8-O9 -4°; C7-C8-O9-H19 74°; C7-C8-C10-C11 85° | 1.01 |
| 5 | C1-S2-C4-O5 61°; S2-C4-C6-C7 -179°; C6-C7-C8-O9 123°; C7-C8-O9-H19 -62°; C7-C8-C10-C11 -82° | 1.24 |

C[S@@](=O)C(=O)/C=C\[C@@H](O)C1CC1

| conformer | shape | energy above the lowest (kcal/mol) |
| --- | --- | --- |
| 1 | C1-S2-C4-O5 44°; S2-C4-C6-C7 82°; C6-C7-C8-O9 -12°; C7-C8-O9-H19 -69°; C7-C8-C10-C11 85°; hydrogen bond O9-H···O3 1.75 Å | 0.00 |
| 2 | C1-S2-C4-O5 43°; S2-C4-C6-C7 88°; C6-C7-C8-O9 -17°; C7-C8-O9-H19 -65°; C7-C8-C10-C11 -48°; hydrogen bond O9-H···O3 1.78 Å | 0.55 |
| 3 | C1-S2-C4-O5 61°; S2-C4-C6-C7 -166°; C6-C7-C8-O9 141°; C7-C8-O9-H19 167°; C7-C8-C10-C11 162° | 2.19 |
| 4 | C1-S2-C4-O5 63°; S2-C4-C6-C7 169°; C6-C7-C8-O9 69°; C7-C8-O9-H19 -74°; C7-C8-C10-C11 -157°; hydrogen bond O9-H···O5 2.00 Å | 2.26 |

C[S@@](=O)C(=O)/C=C\[C@H](O)C1CC1

| conformer | shape | energy above the lowest (kcal/mol) |
| --- | --- | --- |
| 1 | C1-S2-C4-O5 45°; S2-C4-C6-C7 85°; C6-C7-C8-O9 -15°; C7-C8-O9-H19 -63°; C7-C8-C10-C11 157°; hydrogen bond O9-H···O3 1.75 Å | 0.00 |
| 2 | C1-S2-C4-O5 44°; S2-C4-C6-C7 83°; C6-C7-C8-O9 -9°; C7-C8-O9-H19 -75°; C7-C8-C10-C11 45°; hydrogen bond O9-H···O3 1.80 Å | 0.25 |
| 3 | C1-S2-C4-O5 67°; S2-C4-C6-C7 172°; C6-C7-C8-O9 -142°; C7-C8-O9-H19 -166°; C7-C8-C10-C11 -91° | 1.68 |
| 4 | C1-S2-C4-O5 65°; S2-C4-C6-C7 -166°; C6-C7-C8-O9 -70°; C7-C8-O9-H19 75°; C7-C8-C10-C11 158°; hydrogen bond O9-H···O5 2.01 Å | 1.70 |

C[S@@](=O)C(=O)/C=C/[C@@H](O)CCO

| conformer | shape | energy above the lowest (kcal/mol) |
| --- | --- | --- |
| 1 | C1-S2-C4-O5 64°; S2-C4-C6-C7 2°; C6-C7-C8-O9 -4°; C7-C8-O9-H19 166°; C7-C8-C10-C11 173°; hydrogen bond O9-H···O12 1.95 Å | 0.00 |
| 2 | C1-S2-C4-O5 55°; S2-C4-C6-C7 -178°; C6-C7-C8-O9 -4°; C7-C8-O9-H19 85°; C7-C8-C10-C11 -57°; hydrogen bond O9-H···O12 1.94 Å | 0.28 |
| 3 | C1-S2-C4-O5 45°; S2-C4-C6-C7 -14°; C6-C7-C8-O9 137°; C7-C8-O9-H19 74°; C7-C8-C10-C11 -45°; hydrogen bond O9-H···O12 2.01 Å | 0.75 |
| 4 | C1-S2-C4-O5 67°; S2-C4-C6-C7 -175°; C6-C7-C8-O9 -5°; C7-C8-O9-H19 -59°; C7-C8-C10-C11 -68°; hydrogen bond O12-H···O9 2.03 Å | 1.16 |
| 5 | C1-S2-C4-O5 62°; S2-C4-C6-C7 -178°; C6-C7-C8-O9 123°; C7-C8-O9-H19 -62°; C7-C8-C10-C11 -178°; hydrogen bond O12-H···O9 2.02 Å | 1.27 |